**Reaction energies (calculated, gas phase, 298.15 K, machine-learned potential, ±0.03 eV)**

reaction	type	heat of reaction (eV)	Gibbs energy of reaction (eV)
C1=C(c2ccco2)O1 + O → OC1OC1c1ccco1	reverse of the loss of water	-2.643	-2.086
OCCSCCCl + Cl → CCSCCO + ClCl	reverse of the chlorination of a saturated carbon	1.231	1.198
O=C(C(O)CCO)[N+](=O)[O-] → O=C(C=CCO)[N+](=O)[O-] + O	reverse of the addition of water to the C=C bond	0.445	-0.090
CCCSSC(Cl)CC + Cl → CCCSSCCC + ClCl	reverse of the chlorination of a saturated carbon	1.283	1.263
N#CCOC(=O)NCCl + Cl → CNC(=O)OCC#N + ClCl	reverse of the chlorination of a saturated carbon	1.268	1.203
O=C1OCC1Cl + Cl → O=C1CCO1 + ClCl	reverse of the chlorination of a saturated carbon	1.059	1.046
Nc1ccnc(OCCl)c1 + Cl → COc1cc(N)ccn1 + ClCl	reverse of the chlorination of a saturated carbon	1.297	1.271
CCN1CCOC(C)C1 → C=CN1CCOC(C)C1 + [H][H]	reverse of the hydrogenation of the C=C bond	1.106	0.738